Reaction energies (computed, gas phase, 298.15 K, from a machine-learned potential, ±0.7 kcal/mol)

{"reaction": "CCCC(CCC(N)=O)C1CC1 + O = CCCC(CCC(=O)O)C1CC1 + N", "type": "hydrolysis of the C(=O)-N bond", "heat_of_reaction_kcal_per_mol": 1.2, "gibbs_energy_of_reaction_kcal_per_mol": 2.0}
{"reaction": "CCCC(CCC(N)=O)C1CC1 + C = CCCC + NC(=O)CCCC1CC1", "type": "exchange of groups with methane", "heat_of_reaction_kcal_per_mol": 4.2, "gibbs_energy_of_reaction_kcal_per_mol": 2.1}